**Isomers, calculated (isolated molecules, 298.15 K, from a machine-learned potential, ±0.8 kJ/mol)**

C10H11Cl

| isomer | relative enthalpy (kJ/mol) |
| --- | --- |
| Cc1ccc([C@H]2C[C@@H]2Cl)cc1 | 0.0 |
| Cc1ccc([C@H]2C[C@H]2Cl)cc1 | 3.3 |

C15H18N2O3S2

| isomer | relative enthalpy (kJ/mol) |
| --- | --- |
| CCO[C@H]1Cc2ccccc2[C@H](NS(=O)(=O)c2cscn2)C1 | 0.0 |
| CCO[C@H]1Cc2ccccc2[C@@H](NS(=O)(=O)c2cscn2)C1 | 3.0 |

C6H9ClOS

| isomer | relative enthalpy (kJ/mol) |
| --- | --- |
| CC(=O)[C@H]1C[C@H](Cl)CS1 | 0.0 |
| CC(=O)[C@H]1C[C@@H](Cl)CS1 | 4.4 |

C8H12O

| isomer | relative enthalpy (kJ/mol) |
| --- | --- |
| C=C/C=C(\O)CC1CC1 | 0.0 |
| C=C/C=C(/O)CC1CC1 | 3.8 |